# Enthalpies of homolysis (computed, isolated molecules, 298.15 K, some bonds left out, from a machine-learned potential, ±0.02 eV)

## COCCC(Br)C(C)C

{"bond": "C-O", "radicals_formed": "methyl radical ([CH3]) + CC(C)C(Br)CC[O]", "enthalpy_of_homolysis_ev": 3.642}
{"bond": "C-O", "radicals_formed": "methoxy radical (C[O]) + [CH2]CC(Br)C(C)C", "enthalpy_of_homolysis_ev": 3.778}
{"bond": "C-C", "radicals_formed": "[CH2]OC + [CH2]C(Br)C(C)C", "enthalpy_of_homolysis_ev": 3.717}
{"bond": "C-C", "radicals_formed": "[CH2]COC + CC(C)[CH]Br", "enthalpy_of_homolysis_ev": 3.926}
{"bond": "C-Br", "radicals_formed": "COCC[CH]C(C)C + bromine atom ([Br])", "enthalpy_of_homolysis_ev": 3.165}
{"bond": "C-C", "radicals_formed": "COCC[CH]Br + isopropyl radical (C[CH]C)", "enthalpy_of_homolysis_ev": 3.821}
{"bond": "C-C", "radicals_formed": "C[CH]C(Br)CCOC + methyl radical ([CH3])", "enthalpy_of_homolysis_ev": 3.681}
{"bond": "C-H", "radicals_formed": "[CH2]OCCC(Br)C(C)C + hydrogen atom ([H])", "enthalpy_of_homolysis_ev": 4.186}
{"bond": "C-H", "radicals_formed": "CO[CH]CC(Br)C(C)C + hydrogen atom ([H])", "enthalpy_of_homolysis_ev": 4.135}
{"bond": "C-H", "radicals_formed": "COC[CH]C(Br)C(C)C + hydrogen atom ([H])", "enthalpy_of_homolysis_ev": 4.234}
{"bond": "C-H", "radicals_formed": "COCC[C](Br)C(C)C + hydrogen atom ([H])", "enthalpy_of_homolysis_ev": 4.257}
{"bond": "C-H", "radicals_formed": "COCCC(Br)[C](C)C + hydrogen atom ([H])", "enthalpy_of_homolysis_ev": 4.017}
{"bond": "C-H", "radicals_formed": "[CH2]C(C)C(Br)CCOC + hydrogen atom ([H])", "enthalpy_of_homolysis_ev": 4.430}

## CSCC(=O)C=[N+]=[N-]

{"bond": "C-S", "radicals_formed": "methyl radical ([CH3]) + [N-]=[N+]=CC(=O)C[S]", "enthalpy_of_homolysis_ev": 3.243}
{"bond": "C-S", "radicals_formed": "C[S] + [CH2]C(=O)C=[N+]=[N-]", "enthalpy_of_homolysis_ev": 2.956}
{"bond": "C-C", "radicals_formed": "[CH2]SC + [N-]=[N+]=C[C]=O", "enthalpy_of_homolysis_ev": 3.304}
{"bond": "C-C", "radicals_formed": "CSC[C]=O + [CH]=[N+]=[N-]", "enthalpy_of_homolysis_ev": 3.885}
{"bond": "C-H", "radicals_formed": "[CH2]SCC(=O)C=[N+]=[N-] + hydrogen atom ([H])", "enthalpy_of_homolysis_ev": 4.097}
{"bond": "C-H", "radicals_formed": "CS[CH]C(=O)C=[N+]=[N-] + hydrogen atom ([H])", "enthalpy_of_homolysis_ev": 3.689}
{"bond": "C-H", "radicals_formed": "CSCC(=O)[C]=[N+]=[N-] + hydrogen atom ([H])", "enthalpy_of_homolysis_ev": 4.541}

## O=C1CC(O)CN1[N+](=O)[O-]

{"bond": "C-O", "radicals_formed": "O=C1C[CH]CN1[N+](=O)[O-] + hydroxyl radical ([OH])", "enthalpy_of_homolysis_ev": 4.066}
{"bond": "C-H", "radicals_formed": "O=C1[CH]C(O)CN1[N+](=O)[O-] + hydrogen atom ([H])", "enthalpy_of_homolysis_ev": 4.191}
{"bond": "C-H", "radicals_formed": "O=C1C[C](O)CN1[N+](=O)[O-] + hydrogen atom ([H])", "enthalpy_of_homolysis_ev": 4.150}
{"bond": "O-H", "radicals_formed": "[O]C1CC(=O)N([N+](=O)[O-])C1 + hydrogen atom ([H])", "enthalpy_of_homolysis_ev": 4.655}
{"bond": "C-H", "radicals_formed": "O=C1CC(O)[CH]N1[N+](=O)[O-] + hydrogen atom ([H])", "enthalpy_of_homolysis_ev": 4.134}
{"bond": "N-N", "radicals_formed": "O=C1CC(O)C[N]1 + O=[N+][O-]", "enthalpy_of_homolysis_ev": 2.003}

## CCCC(O)[Si](C)(C)C

{"bond": "C-C", "radicals_formed": "methyl radical ([CH3]) + [CH2]CC(O)[Si](C)(C)C", "enthalpy_of_homolysis_ev": 3.844}
{"bond": "C-C", "radicals_formed": "ethyl radical ([CH2]C) + [CH2]C(O)[Si](C)(C)C", "enthalpy_of_homolysis_ev": 3.710}
{"bond": "C-C", "radicals_formed": "[CH2]CC + C[Si](C)(C)[CH]O", "enthalpy_of_homolysis_ev": 3.476}
{"bond": "C-O", "radicals_formed": "CCC[CH][Si](C)(C)C + hydroxyl radical ([OH])", "enthalpy_of_homolysis_ev": 3.857}
{"bond": "C-Si", "radicals_formed": "CCC[CH]O + C[Si](C)C", "enthalpy_of_homolysis_ev": 3.547}
{"bond": "C-Si", "radicals_formed": "CCCC(O)[Si](C)C + methyl radical ([CH3])", "enthalpy_of_homolysis_ev": 4.030}
{"bond": "C-H", "radicals_formed": "[CH2]CCC(O)[Si](C)(C)C + hydrogen atom ([H])", "enthalpy_of_homolysis_ev": 4.369}
{"bond": "C-H", "radicals_formed": "C[CH]CC(O)[Si](C)(C)C + hydrogen atom ([H])", "enthalpy_of_homolysis_ev": 4.240}
{"bond": "C-H", "radicals_formed": "CC[CH]C(O)[Si](C)(C)C + hydrogen atom ([H])", "enthalpy_of_homolysis_ev": 4.198}
{"bond": "C-H", "radicals_formed": "CCC[C](O)[Si](C)(C)C + hydrogen atom ([H])", "enthalpy_of_homolysis_ev": 3.826}
{"bond": "O-H", "radicals_formed": "CCCC([O])[Si](C)(C)C + hydrogen atom ([H])", "enthalpy_of_homolysis_ev": 4.066}
{"bond": "C-H", "radicals_formed": "[CH2][Si](C)(C)C(O)CCC + hydrogen atom ([H])", "enthalpy_of_homolysis_ev": 4.380}

## NC(=O)c1cocc1C(N)=O

{"bond": "C-N", "radicals_formed": "amino radical ([NH2]) + NC(=O)c1cocc1[C]=O", "enthalpy_of_homolysis_ev": 4.314}
{"bond": "C-C", "radicals_formed": "N[C]=O + NC(=O)c1[c]coc1", "enthalpy_of_homolysis_ev": 4.779}
{"bond": "N-H", "radicals_formed": "[NH]C(=O)c1cocc1C(N)=O + hydrogen atom ([H])", "enthalpy_of_homolysis_ev": 5.017}
{"bond": "C-H", "radicals_formed": "NC(=O)c1[c]occ1C(N)=O + hydrogen atom ([H])", "enthalpy_of_homolysis_ev": 5.301}

## [C-]#[N+]CCC(C)=O

{"bond": "C-C", "radicals_formed": "[C-]#[N+][CH2] + [CH2]C(C)=O", "enthalpy_of_homolysis_ev": 3.434}
{"bond": "C-C", "radicals_formed": "[C-]#[N+]C[CH2] + acetyl radical (C[C]=O)", "enthalpy_of_homolysis_ev": 3.684}
{"bond": "C-C", "radicals_formed": "[C-]#[N+]CC[C]=O + methyl radical ([CH3])", "enthalpy_of_homolysis_ev": 3.733}
{"bond": "C-H", "radicals_formed": "[C-]#[N+][CH]CC(C)=O + hydrogen atom ([H])", "enthalpy_of_homolysis_ev": 4.068}
{"bond": "C-H", "radicals_formed": "[C-]#[N+]C[CH]C(C)=O + hydrogen atom ([H])", "enthalpy_of_homolysis_ev": 4.089}
{"bond": "C-H", "radicals_formed": "[C-]#[N+]CCC([CH2])=O + hydrogen atom ([H])", "enthalpy_of_homolysis_ev": 4.180}

## CCC1C=C(CCl)C1

{"bond": "C-C", "radicals_formed": "methyl radical ([CH3]) + [CH2]C1C=C(CCl)C1", "enthalpy_of_homolysis_ev": 3.868}
{"bond": "C-C", "radicals_formed": "ethyl radical ([CH2]C) + ClCC1=C[CH]C1", "enthalpy_of_homolysis_ev": 3.475}
{"bond": "C-C", "radicals_formed": "CCC1C=[C]C1 + [CH2]Cl", "enthalpy_of_homolysis_ev": 4.409}
{"bond": "C-Cl", "radicals_formed": "[CH2]C1=CC(CC)C1 + chlorine atom ([Cl])", "enthalpy_of_homolysis_ev": 2.998}
{"bond": "C-H", "radicals_formed": "[CH2]CC1C=C(CCl)C1 + hydrogen atom ([H])", "enthalpy_of_homolysis_ev": 4.400}
{"bond": "C-H", "radicals_formed": "C[CH]C1C=C(CCl)C1 + hydrogen atom ([H])", "enthalpy_of_homolysis_ev": 4.274}
{"bond": "C-H", "radicals_formed": "CC[C]1C=C(CCl)C1 + hydrogen atom ([H])", "enthalpy_of_homolysis_ev": 3.843}
{"bond": "C-H", "radicals_formed": "CCC1[C]=C(CCl)C1 + hydrogen atom ([H])", "enthalpy_of_homolysis_ev": 4.841}
{"bond": "C-H", "radicals_formed": "CCC1C=C([CH]Cl)C1 + hydrogen atom ([H])", "enthalpy_of_homolysis_ev": 3.638}
{"bond": "C-H", "radicals_formed": "CCC1[CH]C(CCl)=C1 + hydrogen atom ([H])", "enthalpy_of_homolysis_ev": 4.024}

## CC(=O)NC(Br)CO

{"bond": "C-C", "radicals_formed": "methyl radical ([CH3]) + O=[C]NC(Br)CO", "enthalpy_of_homolysis_ev": 3.912}
{"bond": "C-N", "radicals_formed": "acetyl radical (C[C]=O) + [NH]C(Br)CO", "enthalpy_of_homolysis_ev": 4.210}
{"bond": "C-N", "radicals_formed": "CC([NH])=O + OC[CH]Br", "enthalpy_of_homolysis_ev": 4.297}
{"bond": "C-Br", "radicals_formed": "CC(=O)N[CH]CO + bromine atom ([Br])", "enthalpy_of_homolysis_ev": 2.900}
{"bond": "C-C", "radicals_formed": "CC(=O)N[CH]Br + [CH2]O", "enthalpy_of_homolysis_ev": 3.771}
{"bond": "C-H", "radicals_formed": "[CH2]C(=O)NC(Br)CO + hydrogen atom ([H])", "enthalpy_of_homolysis_ev": 4.260}
{"bond": "N-H", "radicals_formed": "CC(=O)[N]C(Br)CO + hydrogen atom ([H])", "enthalpy_of_homolysis_ev": 4.805}
{"bond": "C-H", "radicals_formed": "CC(=O)N[C](Br)CO + hydrogen atom ([H])", "enthalpy_of_homolysis_ev": 4.195}
{"bond": "C-H", "radicals_formed": "CC(=O)NC(Br)[CH]O + hydrogen atom ([H])", "enthalpy_of_homolysis_ev": 4.216}
{"bond": "O-H", "radicals_formed": "CC(=O)NC(Br)C[O] + hydrogen atom ([H])", "enthalpy_of_homolysis_ev": 4.699}